Enthalpies of homolysis, calculated (gas phase, 298.15 K, from a machine-learned potential, ±0.5 kcal/mol)

COc1ccc(C=CC=CN)cc1:

bond: radicals formed | enthalpy of homolysis (kcal/mol)
C-C: COc1cc[c]cc1 + [CH]=CC=CN | 118.8
C-C: [CH]=Cc1ccc(OC)cc1 + [CH]=CN | 118.6
C-H: COc1[c]cc(C=CC=CN)cc1 + hydrogen atom, [H] | 112.3
C-H: COc1c[c]c(C=CC=CN)cc1 + hydrogen atom, [H] | 111.9
C-H: COc1ccc(C=CC=[C]N)cc1 + hydrogen atom, [H] | 107.2
C-H: COc1ccc([C]=CC=CN)cc1 + hydrogen atom, [H] | 105.8
C-N: [CH]=CC=Cc1ccc(OC)cc1 + amino radical, [NH2] | 103.7
C-O: methoxy radical, C[O] + NC=CC=Cc1cc[c]cc1 | 101.7
C-H: COc1ccc(C=C[C]=CN)cc1 + hydrogen atom, [H] | 100.9
C-H: COc1ccc(C=[C]C=CN)cc1 + hydrogen atom, [H] | 98.9
C-H: [CH2]Oc1ccc(C=CC=CN)cc1 + hydrogen atom, [H] | 97.3
N-H: COc1ccc(C=CC=C[NH])cc1 + hydrogen atom, [H] | 77.8
C-O: methyl radical, [CH3] + NC=CC=Cc1ccc([O])cc1 | 57.7

furan, c1ccoc1:

C-H: [c]1ccoc1 + hydrogen atom, [H] | 120.0
C-H: [c]1ccco1 + hydrogen atom, [H] | 119.9

O=[N+]([O-])c1cccc(O)c1:

C-H: O=[N+]([O-])c1[c]ccc(O)c1 + hydrogen atom, [H] | 116.5
C-H: O=[N+]([O-])c1[c]c(O)ccc1 + hydrogen atom, [H] | 116.3
C-H: O=[N+]([O-])c1cc[c]c(O)c1 + hydrogen atom, [H] | 114.3
C-H: O=[N+]([O-])c1c[c]cc(O)c1 + hydrogen atom, [H] | 113.6
C-O: O=[N+]([O-])c1c[c]ccc1 + hydroxyl radical, [OH] | 112.1
O-H: [O]c1cccc([N+](=O)[O-])c1 + hydrogen atom, [H] | 90.4
C-N: O=[N+][O-] + Oc1c[c]ccc1 | 73.4

CCCSCN:

C-H: [CH2]CCSCN + hydrogen atom, [H] | 101.5
N-H: CCCSC[NH] + hydrogen atom, [H] | 100.4
C-H: C[CH]CSCN + hydrogen atom, [H] | 97.1
C-H: CC[CH]SCN + hydrogen atom, [H] | 92.5
C-H: CCCS[CH]N + hydrogen atom, [H] | 89.4
C-C: methyl radical, [CH3] + [CH2]CSCN | 88.5
C-C: ethyl radical, [CH2]C + [CH2]SCN | 80.9
C-N: [CH2]SCCC + amino radical, [NH2] | 79.2
C-S: [CH2]CC + NC[S] | 73.5
C-S: CCC[S] + [CH2]N | 67.5

N#CN1CCNCC1:

C-N: [C]#N + C1CNCC[N]1 | 110.0
N-H: N#CN1CC[N]CC1 + hydrogen atom, [H] | 95.6
C-H: N#CN1[CH]CNCC1 + hydrogen atom, [H] | 95.6
C-H: N#CN1C[CH]NCC1 + hydrogen atom, [H] | 93.0

Oc1ccc(Cc2ccccc2)c(Br)c1:

C-H: Oc1[c]c(Br)c(Cc2ccccc2)cc1 + hydrogen atom, [H] | 114.3
C-H: Oc1[c]cc(Cc2ccccc2)c(Br)c1 + hydrogen atom, [H] | 113.6
C-H: Oc1ccc(Cc2cc[c]cc2)c(Br)c1 + hydrogen atom, [H] | 112.9
C-H: Oc1ccc(Cc2[c]cccc2)c(Br)c1 + hydrogen atom, [H] | 112.8
C-H: Oc1c[c]c(Cc2ccccc2)c(Br)c1 + hydrogen atom, [H] | 112.6
C-H: Oc1ccc(Cc2c[c]ccc2)c(Br)c1 + hydrogen atom, [H] | 112.5
C-O: hydroxyl radical, [OH] + Brc1c[c]ccc1Cc1ccccc1 | 111.3
C-C: Oc1cc[c]c(Br)c1 + benzyl radical, [CH2]c1ccccc1 | 93.3
C-C: [CH2]c1ccc(O)cc1Br + phenyl radical, [c]1ccccc1 | 90.7
O-H: [O]c1ccc(Cc2ccccc2)c(Br)c1 + hydrogen atom, [H] | 87.1
C-H: Oc1ccc([CH]c2ccccc2)c(Br)c1 + hydrogen atom, [H] | 83.7
C-Br: Oc1c[c]c(Cc2ccccc2)cc1 + bromine atom, [Br] | 82.6

CS(=O)(=O)CC(=O)C=CCCc1ccccc1:

C-H: CS(=O)(=O)CC(=O)C=CCCc1c[c]ccc1 + hydrogen atom, [H] | 113.0
C-H: CS(=O)(=O)CC(=O)C=CCCc1cc[c]cc1 + hydrogen atom, [H] | 112.8
C-H: CS(=O)(=O)CC(=O)C=CCCc1[c]cccc1 + hydrogen atom, [H] | 112.4
C-H: CS(=O)(=O)CC(=O)[C]=CCCc1ccccc1 + hydrogen atom, [H] | 111.7
C-H: CS(=O)(=O)CC(=O)C=[C]CCc1ccccc1 + hydrogen atom, [H] | 106.1
C-C: [CH2]CC=CC(=O)CS(C)(=O)=O + phenyl radical, [c]1ccccc1 | 104.9
C-C: [CH]=CC(=O)CS(C)(=O)=O + [CH2]Cc1ccccc1 | 104.7
C-H: [CH2]S(=O)(=O)CC(=O)C=CCCc1ccccc1 + hydrogen atom, [H] | 104.6
C-C: CS(=O)(=O)C[C]=O + [CH]=CCCc1ccccc1 | 102.2
C-H: CS(=O)(=O)[CH]C(=O)C=CCCc1ccccc1 + hydrogen atom, [H] | 100.8
C-H: CS(=O)(=O)CC(=O)C=CC[CH]c1ccccc1 + hydrogen atom, [H] | 89.8
C-C: [CH2]S(C)(=O)=O + O=[C]C=CCCc1ccccc1 | 87.1
C-H: CS(=O)(=O)CC(=O)C=C[CH]Cc1ccccc1 + hydrogen atom, [H] | 82.8
C-S: methyl radical, [CH3] + O=C(C=CCCc1ccccc1)C[S](=O)=O | 74.3
C-S: C[S](=O)=O + [CH2]C(=O)C=CCCc1ccccc1 | 67.8
C-C: [CH2]C=CC(=O)CS(C)(=O)=O + benzyl radical, [CH2]c1ccccc1 | 62.0